# Computed reaction enthalpies from bond strengths (isolated molecules, 298.15 K, bond dissociation enthalpies in kcal/mol, from a machine-learned potential, ±0.4 kcal/mol)

C#CBC + ClCl (chlorine) -> CBCl + C#CCl (chloroacetylene); broken B-C in C#CBC 145.5, Cl-Cl in ClCl (chlorine) 57.8; formed B-Cl in CBCl 125.3, C-Cl in C#CCl (chloroacetylene) 109.6; ΔH 203.3 - 234.9 = -31.6 kcal/mol